## Computed bonds broken and formed (isolated molecules, 298.15 K, bond dissociation enthalpies in kJ/mol, machine-learned potential, ±1.8 kJ/mol)

N#CCON=O + C → CCON=O + C#N: ΔH 7.8 kJ/mol
  broken: C-C in N#CCON=O 468.7, C-H in C 438.0
  formed: C-C in CCON=O 370.6, C-H in C#N 528.3